# Calculated reaction enthalpies from bond strengths (isolated molecules, 298.15 K, bond dissociation enthalpies in kcal/mol, ±0.5 kcal/mol)

CC(CN)CCCN + ClCl -> CC(CN)CC(Cl)CN + Cl
Broken: C-H in CC(CN)CCCN 97.1, Cl-Cl in ClCl 57.8
Formed: C-Cl in CC(CN)CC(Cl)CN 84.5, H-Cl in Cl 103.0
ΔH = 154.9 - 187.5 = -32.6 kcal/mol

CC(=O)NC=C(C)C + OO -> CC(=O)NC=C(C)CO + O
Broken: C-H in CC(=O)NC=C(C)C 85.6, O-O in OO 50.1
Formed: C-O in CC(=O)NC=C(C)CO 79.1, H-O in O 118.6
ΔH = 135.7 - 197.7 = -62.0 kcal/mol

COC(=O)CC(C)=O + S -> CC(=O)CC(=O)S + CO
Broken: C-O in COC(=O)CC(C)=O 100.0, S-H in S 90.9
Formed: C-S in CC(=O)CC(=O)S 74.1, O-H in CO 104.7
ΔH = 190.9 - 178.8 = 12.1 kcal/mol